Acidities of C=Cc1cccnc1OS(C)(=O)=O (computed, isolated molecules, 298.15 K, ±0.6 kcal/mol):

ion formed	atom	deprotonation enthalpy (kcal/mol)
C=Cc1cccnc1OS([CH2-])(=O)=O	C	356.7